# Bonds broken and formed, computed (isolated molecules, 298.15 K, bond dissociation enthalpies in kcal/mol, from a machine-learned potential, ±0.6 kcal/mol)

CC(C)C(O)=CC(=O)CC(C)(C)C + Br → CC(C)(C)Br + CC(=O)C=C(O)C(C)C: ΔH 0.5 kcal/mol
  broken: C-C in CC(C)C(O)=CC(=O)CC(C)(C)C 80.4, Br-H in Br 87.2
  formed: C-Br in CC(C)(C)Br 71.1, C-H in CC(=O)C=C(O)C(C)C 96.0

CC(C)C(O)=CC(=O)CC1CO1 + S → CS + CCC(O)=CC(=O)CC1CO1: ΔH 5.7 kcal/mol
  broken: C-C in CC(C)C(O)=CC(=O)CC1CO1 75.8, S-H in S 90.9
  formed: C-S in CS 74.4, C-H in CCC(O)=CC(=O)CC1CO1 86.6